**Conformers (computed, gas phase, atoms numbered as in the SMILES, hydrogens last, from a machine-learned potential, ±0.1 kcal/mol)**

NC(=O)[C@@H]1CC[C@@H]2C[C@H](F)S[C@@H]2C1:

{"conformer": "1", "shape": "H14-N1-C2-O3 -163°; N1-C2-C4-C5 -14°; C2 on C4 axial; C8 on C7 equatorial; S11 on C12 axial", "energy_above_the_lowest_kcal_per_mol": 0.00}
{"conformer": "2", "shape": "H14-N1-C2-O3 9°; N1-C2-C4-C5 117°", "energy_above_the_lowest_kcal_per_mol": 0.34}
{"conformer": "3", "shape": "H14-N1-C2-O3 178°; N1-C2-C4-C5 -139°", "energy_above_the_lowest_kcal_per_mol": 1.66}
{"conformer": "4", "shape": "H14-N1-C2-O3 -169°; N1-C2-C4-C5 -69°", "energy_above_the_lowest_kcal_per_mol": 2.20}

NC(=O)[C@@H]1CC[C@@H]2C[C@H](F)S[C@H]2C1:

{"conformer": "1", "shape": "H14-N1-C2-O3 -7°; N1-C2-C4-C5 -179°; C2 on C4 axial; C8 on C7 equatorial; S11 on C12 equatorial", "energy_above_the_lowest_kcal_per_mol": 0.00}
{"conformer": "2", "shape": "H14-N1-C2-O3 9°; N1-C2-C4-C5 -58°; C2 on C4 axial; C8 on C7 equatorial; S11 on C12 equatorial", "energy_above_the_lowest_kcal_per_mol": 0.38}
{"conformer": "3", "shape": "H14-N1-C2-O3 175°; N1-C2-C4-C5 -103°", "energy_above_the_lowest_kcal_per_mol": 4.96}

NC(=O)[C@@H]1CC[C@H]2C[C@@H](F)S[C@@H]2C1:

{"conformer": "1", "shape": "H14-N1-C2-O3 180°; N1-C2-C4-C5 -125°; C2 on C4 equatorial; C8 on C7 equatorial; S11 on C12 equatorial", "energy_above_the_lowest_kcal_per_mol": 0.00}
{"conformer": "2", "shape": "H14-N1-C2-O3 -173°; N1-C2-C4-C5 117°; C2 on C4 equatorial; C8 on C7 equatorial; S11 on C12 equatorial", "energy_above_the_lowest_kcal_per_mol": 0.87}
{"conformer": "3", "shape": "H14-N1-C2-O3 5°; N1-C2-C4-C5 -74°", "energy_above_the_lowest_kcal_per_mol": 6.04}
{"conformer": "4", "shape": "H14-N1-C2-O3 2°; N1-C2-C4-C5 -171°", "energy_above_the_lowest_kcal_per_mol": 6.46}

NC(=O)[C@@H]1CC[C@@H]2C[C@@H]2C1:

{"conformer": "1", "shape": "H11-N1-C2-O3 174°; N1-C2-C4-C5 -112°", "energy_above_the_lowest_kcal_per_mol": 0.00}
{"conformer": "2", "shape": "H11-N1-C2-O3 5°; N1-C2-C4-C5 22°", "energy_above_the_lowest_kcal_per_mol": 0.89}
{"conformer": "3", "shape": "H11-N1-C2-O3 -177°; N1-C2-C4-C5 -138°", "energy_above_the_lowest_kcal_per_mol": 2.78}